Enthalpies of isomers, calculated (isolated molecules, 298.15 K):

**C6H8ClFO2 (±0.8 kJ/mol)**

isomer: enthalpy above the lowest of these (kJ/mol)
O=C(/C=C(\O)CCl)CCF: 0
O=C(/C=C(/O)CCl)CCF: 31

**C6H7FOS (±1.7 kJ/mol)**

OC[C@@H](F)c1cccs1: 0
O[C@@H](CF)c1cccs1: 1
C#CCCC(=O)SCF: 140
C#CCCSC(=O)CF: 143
C#CCCC(=S)OCF: 180
C#CCOC(=S)CCF: 203

**C9H12O5 (±1 kJ/mol)**

C=C[C@@H](OC/C=C/OC(C)=O)C(=O)O: 0
C=C[C@@H](OC/C=C\OC(C)=O)C(=O)O: 2

**C19H23N (±1.3 kJ/mol)**

C(#CN1CC[C@@H]2CCCCC[C@@H]21)c1ccc2c(c1)CC2: 0
C(#CN1CC[C@@H]2CCCCC[C@H]21)c1ccc2c(c1)CC2: 6

**C11H19NO (±1 kJ/mol)**

C=C[C@@]1(C)[C@H](C)[C@@H](CC)N[C@H]2O[C@H]21: 0
C=C[C@@]1(C)[C@@H](C)[C@H](CC)N[C@@H]2O[C@@H]21: 1
C=C[C@@]1(C)[C@@H](C)[C@@H](CC)N[C@@H]2O[C@@H]21: 4

**C15H20 (±3 kJ/mol)**

CC[C@@H]1CCC=C[C@H]1Cc1ccccc1: 0
C=C[C@@H]1CCCC[C@@H]1Cc1ccccc1: 7
C=Cc1cccc(/C=C/CC(C)(C)C)c1: 46
C=C(/C=C/C(C)(C)C)Cc1ccccc1: 46
C=C(/C=C/Cc1ccccc1)C(C)(C)C: 63
c1cc(CC2CCC2)cc(C2CCC2)c1: 122

**C14H12N6O4 (±4 kJ/mol)**

COC(=O)c1cc(CC(=O)c2nnn[nH]2)nc2cc(OC)cnc12: 0
CC(=O)c1cc(C(N)=O)c(CC(=O)c2cnc(CC=O)nn2)nn1: 29
CC(=O)Nc1nncc(C(=O)c2ccncc2)c1C(=O)N/C=N\O: 37
NC/C(=C\c1ccccc1O)c1c[nH]c(C(=O)Oc2nnno2)n1: 77
O=C(Nc1nncc2cccnc12)c1cc(CCO)[nH]c1[N+](=O)[O-]: 164
C=Cc1c(OC[C@@H](C)c2ccnnc2[N+](=O)[O-])nnc2conc12: 579

**C10H13NO2 (±1 kJ/mol)**

C#CC[C@@H](C=C)N/C=C\CC(=O)O: 0
C#CC[C@@H](C=C)N/C=C/CC(=O)O: 4